**Reaction thermochemistry (computed, gas phase, 298.15 K, ±4 kJ/mol)**

reaction	type	ΔH (kJ/mol)	ΔG (kJ/mol)
CP(COCC(Cl)C[Si](C)(C)C)c1ccncc1 -> CP(COCC=C[Si](C)(C)C)c1ccncc1 + hydrogen chloride (Cl)	reverse of the addition of hydrogen chloride to the C=C bond	64	16
CP(COCC=C[Si](C)(C)C)c1ccncc1Cl + hydrogen chloride (Cl) -> CP(COCC=C[Si](C)(C)C)c1ccncc1 + chlorine (ClCl)	reverse of the chlorination of the aromatic ring	114	110
CP(COCCC(Br)[Si](C)(C)C)c1ccncc1 -> CP(COCC=C[Si](C)(C)C)c1ccncc1 + hydrogen bromide (Br)	reverse of the addition of hydrogen bromide to the C=C bond	74	26
CP(COCC(Br)C[Si](C)(C)C)c1ccncc1 -> CP(COCC=C[Si](C)(C)C)c1ccncc1 + hydrogen bromide (Br)	reverse of the addition of hydrogen bromide to the C=C bond	66	19
CP(COCCC(Cl)[Si](C)(C)C)c1ccncc1 -> CP(COCC=C[Si](C)(C)C)c1ccncc1 + hydrogen chloride (Cl)	reverse of the addition of hydrogen chloride to the C=C bond	55	6
CP(c1ccncc1)C(Cl)OCC=C[Si](C)(C)C + hydrogen chloride (Cl) -> CP(COCC=C[Si](C)(C)C)c1ccncc1 + chlorine (ClCl)	reverse of the chlorination of a saturated carbon	138	135
CC=C[Si](C)(C)C + COCP(C)c1ccncc1 -> CP(COCC=C[Si](C)(C)C)c1ccncc1 + methane (C)	reverse of the exchange of groups with methane	-29	-10
CP(COCC=C[Si](C)(C)C)c1ccnc([N+](=O)[O-])c1 + water (O) -> CP(COCC=C[Si](C)(C)C)c1ccncc1 + nitric acid (O[N+](=O)[O-])	reverse of the nitration of the aromatic ring with nitric acid	125	117